Calculated conformers (gas phase, atoms numbered as in the SMILES, hydrogens last, from a machine-learned potential, ±0.1 kcal/mol)

CC(C)(C)[C@H]1CC[C@H](OC(F)(F)F)CC1:

{"conformer": "1", "shape": "C1-C2-C5-C6 177°; C7-C8-O9-C10 136°; C8-O9-C10-F11 178°; C2 on C5 equatorial; O9 on C8 equatorial", "energy_above_the_lowest_kcal_per_mol": 0.00}
{"conformer": "2", "shape": "C1-C2-C5-C6 177°; C7-C8-O9-C10 -86°; C8-O9-C10-F11 166°; C2 on C5 equatorial; O9 on C8 equatorial", "energy_above_the_lowest_kcal_per_mol": 2.84}
{"conformer": "3", "shape": "C1-C2-C5-C6 -53°; C7-C8-O9-C10 100°; C8-O9-C10-F11 -57°", "energy_above_the_lowest_kcal_per_mol": 5.17}
{"conformer": "4", "shape": "C1-C2-C5-C6 66°; C7-C8-O9-C10 99°; C8-O9-C10-F11 -58°", "energy_above_the_lowest_kcal_per_mol": 5.30}
{"conformer": "5", "shape": "C1-C2-C5-C6 -54°; C7-C8-O9-C10 170°; C8-O9-C10-F11 -44°", "energy_above_the_lowest_kcal_per_mol": 5.56}

C#C[C@@]1(NC(=O)Nc2nn[nH]n2)c2nc(C=O)ncc2CC[C@@H]1N:

{"conformer": "1", "shape": "C2-C3-N4-C5 -60°; C3-N4-C5-O6 -14°; N4-C5-N7-C8 -5°; C5-N7-C8-N9 -2°; N14-C15-C16-O17 178°; hydrogen bond N4-H···N9 2.00 Å", "energy_above_the_lowest_kcal_per_mol": 0.00}
{"conformer": "2", "shape": "C2-C3-N4-C5 151°; C3-N4-C5-O6 22°; N4-C5-N7-C8 19°; C5-N7-C8-N9 -20°; N14-C15-C16-O17 -4°; hydrogen bond N4-H···N9 1.95 Å; hydrogen bond N24-H···O6 2.21 Å", "energy_above_the_lowest_kcal_per_mol": 0.55}
{"conformer": "3", "shape": "C2-C3-N4-C5 150°; C3-N4-C5-O6 13°; N4-C5-N7-C8 6°; C5-N7-C8-N9 -7°; N14-C15-C16-O17 -2°; hydrogen bond N4-H···N9 1.95 Å", "energy_above_the_lowest_kcal_per_mol": 1.88}
{"conformer": "4", "shape": "C2-C3-N4-C5 170°; C3-N4-C5-O6 15°; N4-C5-N7-C8 9°; C5-N7-C8-N9 -7°; N14-C15-C16-O17 179°; hydrogen bond N4-H···N9 1.97 Å", "energy_above_the_lowest_kcal_per_mol": 3.15}
{"conformer": "5", "shape": "C2-C3-N4-C5 170°; C3-N4-C5-O6 17°; N4-C5-N7-C8 8°; C5-N7-C8-N9 175°; N14-C15-C16-O17 177°; hydrogen bond N4-H···N12 2.00 Å", "energy_above_the_lowest_kcal_per_mol": 3.62}

C#C[C@@]1(NC(=O)Nc2nn[nH]n2)c2nc(C=O)ncc2CC[C@H]1N:

{"conformer": "1", "shape": "C2-C3-N4-C5 165°; C3-N4-C5-O6 17°; N4-C5-N7-C8 15°; C5-N7-C8-N9 170°; N14-C15-C16-O17 0°; hydrogen bond N4-H···N12 2.00 Å", "energy_above_the_lowest_kcal_per_mol": 0.00}
{"conformer": "2", "shape": "C2-C3-N4-C5 165°; C3-N4-C5-O6 14°; N4-C5-N7-C8 9°; C5-N7-C8-N9 -6°; N14-C15-C16-O17 179°; hydrogen bond N4-H···N9 1.97 Å", "energy_above_the_lowest_kcal_per_mol": 0.34}
{"conformer": "3", "shape": "C2-C3-N4-C5 166°; C3-N4-C5-O6 8°; N4-C5-N7-C8 11°; C5-N7-C8-N9 -13°; N14-C15-C16-O17 -2°; hydrogen bond N4-H···N9 1.98 Å", "energy_above_the_lowest_kcal_per_mol": 1.86}
{"conformer": "4", "shape": "C2-C3-N4-C5 163°; C3-N4-C5-O6 19°; N4-C5-N7-C8 16°; C5-N7-C8-N9 170°; N14-C15-C16-O17 -2°; hydrogen bond N4-H···N12 1.99 Å", "energy_above_the_lowest_kcal_per_mol": 1.95}
{"conformer": "5", "shape": "C2-C3-N4-C5 164°; C3-N4-C5-O6 14°; N4-C5-N7-C8 9°; C5-N7-C8-N9 -6°; N14-C15-C16-O17 179°; hydrogen bond N4-H···N9 1.97 Å", "energy_above_the_lowest_kcal_per_mol": 2.45}

NC(=O)CNCBr:

{"conformer": "1", "shape": "H8-N1-C2-O3 -5°; N1-C2-C4-N5 16°; C2-C4-N5-C6 81°; C4-N5-C6-Br7 66°", "energy_above_the_lowest_kcal_per_mol": 0.00}
{"conformer": "2", "shape": "H8-N1-C2-O3 -172°; N1-C2-C4-N5 16°; C2-C4-N5-C6 -160°; C4-N5-C6-Br7 -63°", "energy_above_the_lowest_kcal_per_mol": 0.25}
{"conformer": "3", "shape": "H8-N1-C2-O3 -160°; N1-C2-C4-N5 28°; C2-C4-N5-C6 -113°; C4-N5-C6-Br7 72°", "energy_above_the_lowest_kcal_per_mol": 1.40}
{"conformer": "4", "shape": "H8-N1-C2-O3 168°; N1-C2-C4-N5 102°; C2-C4-N5-C6 -57°; C4-N5-C6-Br7 -58°", "energy_above_the_lowest_kcal_per_mol": 2.19}
{"conformer": "5", "shape": "H8-N1-C2-O3 2°; N1-C2-C4-N5 163°; C2-C4-N5-C6 -67°; C4-N5-C6-Br7 -79°", "energy_above_the_lowest_kcal_per_mol": 4.53}

14
NC(=O)CNCBr conformer 1, 0.00 kcal/mol
N -0.820 1.456 0.979
C 0.490 1.111 0.976
O 1.391 1.870 1.269
C 0.782 -0.333 0.593
N -0.331 -1.000 -0.065
C -0.474 -0.734 -1.440
Br 1.022 -1.424 -2.586
H -1.071 2.368 1.311
H -1.518 0.754 0.820
H 1.006 -0.859 1.520
H 1.691 -0.332 -0.013
H -0.340 -1.991 0.124
H -1.350 -1.218 -1.852
H -0.477 0.331 -1.638

14
NC(=O)CNCBr conformer 2, 0.25 kcal/mol
N 2.186 0.056 -0.263
C 1.500 -0.083 0.897
O 2.027 -0.238 1.979
C -0.013 -0.023 0.769
N -0.483 -0.195 -0.597
C -1.785 0.265 -0.857
Br -3.231 -0.681 0.167
H 1.696 0.301 -1.103
H 3.186 0.122 -0.216
H -0.433 -0.750 1.466
H -0.320 0.965 1.115
H -0.365 -1.150 -0.905
H -2.063 0.109 -1.890
H -1.902 1.301 -0.562

14
NC(=O)CNCBr conformer 3, 1.40 kcal/mol
N -1.818 0.331 -0.345
C -0.996 1.313 0.109
O -1.363 2.449 0.329
C 0.469 0.932 0.302
N 0.971 -0.124 -0.556
C 1.351 -1.338 -0.036
Br -0.193 -2.572 0.627
H -1.556 -0.635 -0.220
H -2.800 0.550 -0.342
H 1.034 1.851 0.157
H 0.594 0.625 1.341
H 0.562 -0.155 -1.475
H 1.926 -1.247 0.876
H 1.818 -1.981 -0.767

14
NC(=O)CNCBr conformer 4, 2.19 kcal/mol
N -0.955 -1.484 -0.771
C -1.292 -0.551 0.157
O -2.400 -0.063 0.241
C -0.162 -0.168 1.106
N 0.427 1.104 0.715
C 0.931 1.204 -0.574
Br 2.397 -0.165 -1.031
H 0.008 -1.728 -0.924
H -1.634 -1.711 -1.475
H 0.594 -0.960 1.133
H -0.598 -0.052 2.094
H 1.069 1.447 1.413
H 1.427 2.148 -0.750
H 0.190 0.980 -1.331

C/N=C(\CCO)C(F)F:

{"conformer": "1", "shape": "N2-C3-C4-C5 97°; C3-C4-C5-O6 -64°; C4-C5-O6-H17 170°; N2-C3-C7-F8 -126°", "energy_above_the_lowest_kcal_per_mol": 0.00}
{"conformer": "2", "shape": "N2-C3-C4-C5 79°; C3-C4-C5-O6 -178°; C4-C5-O6-H17 -70°; N2-C3-C7-F8 -125°", "energy_above_the_lowest_kcal_per_mol": 0.09}
{"conformer": "3", "shape": "N2-C3-C4-C5 80°; C3-C4-C5-O6 -177°; C4-C5-O6-H17 -175°; N2-C3-C7-F8 -125°", "energy_above_the_lowest_kcal_per_mol": 0.21}
{"conformer": "4", "shape": "N2-C3-C4-C5 79°; C3-C4-C5-O6 177°; C4-C5-O6-H17 66°; N2-C3-C7-F8 -125°", "energy_above_the_lowest_kcal_per_mol": 0.70}
{"conformer": "5", "shape": "N2-C3-C4-C5 95°; C3-C4-C5-O6 -66°; C4-C5-O6-H17 -81°; N2-C3-C7-F8 -129°", "energy_above_the_lowest_kcal_per_mol": 1.36}

18
C/N=C(\CCO)C(F)F conformer 1, 0.00 kcal/mol
C 1.737 1.293 0.737
N 0.333 1.572 0.461
C -0.337 0.741 -0.227
C 0.120 -0.554 -0.848
C -0.200 -1.777 -0.002
O 0.532 -1.673 1.212
C -1.762 1.155 -0.483
F -2.627 0.177 -0.090
F -1.961 1.320 -1.820
H 1.877 0.293 1.142
H 2.324 1.390 -0.178
H 2.100 2.026 1.450
H 1.194 -0.519 -1.024
H -0.373 -0.668 -1.814
H 0.097 -2.672 -0.553
H -1.271 -1.828 0.194
H 0.226 -2.355 1.811
H -2.010 2.079 0.031

18
C/N=C(\CCO)C(F)F conformer 2, 0.09 kcal/mol
C -0.077 1.094 -2.056
N 0.847 0.118 -1.512
C 0.833 -0.155 -0.271
C -0.068 0.389 0.807
C -1.438 -0.286 0.784
O -2.302 0.248 1.770
C 1.841 -1.185 0.160
F 1.209 -2.201 0.814
F 2.708 -0.637 1.054
H -0.730 0.583 -2.761
H -0.690 1.613 -1.319
H 0.497 1.824 -2.623
H -0.200 1.463 0.694
H 0.402 0.217 1.776
H -1.323 -1.366 0.899
H -1.928 -0.103 -0.170
H -1.983 -0.026 2.632
H 2.400 -1.590 -0.679

18
C/N=C(\CCO)C(F)F conformer 3, 0.21 kcal/mol
C 2.237 0.433 -0.315
N 1.547 -0.347 0.693
C 0.291 -0.229 0.846
C -0.679 0.634 0.082
C -1.056 0.000 -1.247
O -1.919 0.911 -1.908
C -0.294 -1.095 1.929
F -1.298 -1.860 1.417
F -0.858 -0.316 2.890
H 1.613 1.140 -0.862
H 3.046 0.973 0.172
H 2.692 -0.258 -1.023
H -0.253 1.619 -0.104
H -1.582 0.774 0.673
H -1.552 -0.956 -1.069
H -0.156 -0.185 -1.841
H -2.231 0.502 -2.716
H 0.452 -1.740 2.384

18
C/N=C(\CCO)C(F)F conformer 4, 0.70 kcal/mol
C -0.729 0.006 -2.145
N -0.726 1.046 -1.137
C -0.491 0.760 0.079
C -0.167 -0.577 0.695
C 1.298 -0.952 0.478
O 1.630 -2.172 1.112
C -0.520 1.934 1.020
F 0.653 2.001 1.708
F -1.500 1.758 1.946
H -0.604 -1.009 -1.766
H -1.666 0.067 -2.695
H 0.072 0.218 -2.852
H -0.811 -1.350 0.274
H -0.360 -0.537 1.766
H 1.939 -0.196 0.927
H 1.523 -0.990 -0.591
H 1.145 -2.879 0.683
H -0.684 2.872 0.498

O=[N+]([O-])CNCCO:

{"conformer": "1", "shape": "O1-N2-C4-N5 155°; N2-C4-N5-C6 -75°; C4-N5-C6-C7 72°; N5-C6-C7-O8 58°; C6-C7-O8-H16 -83°; hydrogen bond O8-H···O3 2.06 Å", "energy_above_the_lowest_kcal_per_mol": 0.00}
{"conformer": "2", "shape": "O1-N2-C4-N5 -24°; N2-C4-N5-C6 -65°; C4-N5-C6-C7 -162°; N5-C6-C7-O8 60°; C6-C7-O8-H16 -46°", "energy_above_the_lowest_kcal_per_mol": 0.05}
{"conformer": "3", "shape": "O1-N2-C4-N5 158°; N2-C4-N5-C6 -67°; C4-N5-C6-C7 -82°; N5-C6-C7-O8 -58°; C6-C7-O8-H16 44°", "energy_above_the_lowest_kcal_per_mol": 0.60}
{"conformer": "4", "shape": "O1-N2-C4-N5 164°; N2-C4-N5-C6 -81°; C4-N5-C6-C7 61°; N5-C6-C7-O8 -71°; C6-C7-O8-H16 163°", "energy_above_the_lowest_kcal_per_mol": 1.00}
{"conformer": "5", "shape": "O1-N2-C4-N5 -26°; N2-C4-N5-C6 -65°; C4-N5-C6-C7 -167°; N5-C6-C7-O8 -59°; C6-C7-O8-H16 101°", "energy_above_the_lowest_kcal_per_mol": 1.76}

16
O=[N+]([O-])CNCCO conformer 1, 0.00 kcal/mol
O -0.832 1.318 -2.458
N -1.023 0.858 -1.349
O -1.422 1.491 -0.380
C -0.817 -0.671 -1.183
N -0.512 -1.118 0.103
C 0.831 -0.898 0.620
C 1.175 0.540 0.983
O 0.279 1.062 1.942
H -0.031 -0.899 -1.897
H -1.769 -1.063 -1.535
H -1.233 -0.927 0.780
H 1.543 -1.270 -0.120
H 0.933 -1.514 1.513
H 2.169 0.558 1.428
H 1.206 1.174 0.092
H -0.500 1.359 1.462

16
O=[N+]([O-])CNCCO conformer 2, 0.05 kcal/mol
O -0.453 1.080 -2.390
N -1.428 0.545 -1.890
O -2.375 0.074 -2.495
C -1.495 0.488 -0.355
N -0.241 0.557 0.279
C 0.652 -0.575 0.032
C 1.735 -0.582 1.090
O 1.185 -0.695 2.385
H -2.128 1.334 -0.097
H -2.011 -0.444 -0.145
H 0.220 1.431 0.064
H 1.093 -0.547 -0.969
H 0.060 -1.487 0.124
H 2.393 -1.435 0.944
H 2.340 0.328 1.002
H 0.452 -0.072 2.419

16
O=[N+]([O-])CNCCO conformer 3, 0.60 kcal/mol
O -2.653 -1.429 -1.078
N -1.713 -1.504 -0.307
O -1.757 -1.926 0.836
C -0.344 -1.059 -0.850
N 0.576 -0.699 0.152
C 0.236 0.508 0.911
C 0.667 1.739 0.137
O 2.050 1.706 -0.140
H -0.006 -1.918 -1.423
H -0.580 -0.239 -1.519
H 0.760 -1.478 0.766
H -0.830 0.560 1.155
H 0.790 0.471 1.847
H 0.088 1.829 -0.789
H 0.475 2.631 0.730
H 2.241 0.808 -0.429

16
O=[N+]([O-])CNCCO conformer 4, 1.00 kcal/mol
O 2.598 0.347 1.123
N 1.459 -0.076 1.178
O 1.142 -1.247 1.320
C 0.336 0.974 1.144
N -0.945 0.477 0.855
C -1.301 0.229 -0.535
C -0.469 -0.789 -1.288
O 0.807 -0.203 -1.512
H 0.670 1.698 0.409
H 0.388 1.398 2.145
H -1.198 -0.286 1.464
H -2.345 -0.083 -0.548
H -1.241 1.177 -1.072
H -0.377 -1.708 -0.705
H -0.958 -1.018 -2.239
H 1.434 -0.891 -1.740